**Bond dissociation enthalpy by substituent (computed, gas phase, 298.15 K, ±3 kJ/mol)**

{"substituent": "isopropyl", "molecule": "CC(C)CNS(=O)(=O)c1cccc(CO)c1", "product": "[CH2]C(C)C + [NH]S(=O)(=O)c1cccc(CO)c1", "bond_dissociation_enthalpy_kj_per_mol": 377}
{"substituent": "carbamoyl", "molecule": "NC(=O)CNS(=O)(=O)c1cccc(CO)c1", "product": "[CH2]C(N)=O + [NH]S(=O)(=O)c1cccc(CO)c1", "bond_dissociation_enthalpy_kj_per_mol": 379}
{"substituent": "methyl", "molecule": "CCNS(=O)(=O)c1cccc(CO)c1", "product": "[CH2]C + [NH]S(=O)(=O)c1cccc(CO)c1", "bond_dissociation_enthalpy_kj_per_mol": 375}
{"substituent": "carboxy", "molecule": "O=C(O)CNS(=O)(=O)c1cccc(CO)c1", "product": "[CH2]C(=O)O + [NH]S(=O)(=O)c1cccc(CO)c1", "bond_dissociation_enthalpy_kj_per_mol": 364}
{"substituent": "hydroxy", "molecule": "O=S(=O)(NCO)c1cccc(CO)c1", "product": "[NH]S(=O)(=O)c1cccc(CO)c1 + [CH2]O", "bond_dissociation_enthalpy_kj_per_mol": 385}
{"substituent": "formyl", "molecule": "O=CCNS(=O)(=O)c1cccc(CO)c1", "product": "[CH2]C=O + [NH]S(=O)(=O)c1cccc(CO)c1", "bond_dissociation_enthalpy_kj_per_mol": 345}
{"substituent": "nitro", "molecule": "O=[N+]([O-])CNS(=O)(=O)c1cccc(CO)c1", "product": "[CH2][N+](=O)[O-] + [NH]S(=O)(=O)c1cccc(CO)c1", "bond_dissociation_enthalpy_kj_per_mol": 386}
{"substituent": "H", "molecule": "CNS(=O)(=O)c1cccc(CO)c1", "product": "[CH3] + [NH]S(=O)(=O)c1cccc(CO)c1", "bond_dissociation_enthalpy_kj_per_mol": 369}